## Geometry of O=S(=O)(N[C@]12CCC[C@@H]1CCCc1ccccc12)c1ncno1, C16H19N3O3S, computed (isolated molecules, Å, at the energy minimum)

42
C16H19N3O3S
C -2.690 -0.655 -2.284
H -3.788 1.124 -1.794
H 0.365 -0.135 4.206
H -0.474 -3.031 0.964
O 2.904 2.274 -0.735
C 0.228 1.735 3.051
S 1.506 2.031 -0.699
H 2.057 -1.415 1.518
C -1.583 -1.430 -1.964
H -3.333 -0.942 -3.104
H -0.310 2.129 3.911
C 1.151 0.002 -3.914
N 1.249 0.955 0.464
C 0.711 0.289 3.265
H 0.425 -2.786 -1.445
H -1.376 -2.323 -2.540
H -1.680 1.369 2.107
C -0.084 0.529 0.968
H -0.834 -0.891 2.324
H 1.072 2.396 2.864
C 0.168 -0.526 2.077
C -2.095 0.843 -0.511
C -0.671 1.668 1.818
H -0.731 2.609 1.280
H 1.801 0.241 3.278
C 0.518 -2.662 0.693
C -0.717 -1.095 -0.922
C 1.040 -1.734 1.776
H 1.149 -2.289 2.711
H 1.422 -0.752 -4.632
H 1.174 -3.532 0.636
N 0.123 0.780 -4.109
O 0.539 3.065 -0.606
C -2.944 0.493 -1.554
C 0.463 -2.005 -0.685
N 1.840 0.225 -2.749
O 0.118 1.595 -2.974
H 1.399 -1.468 -0.864
H 2.014 0.303 0.552
H -2.294 1.755 0.030
C -0.986 0.066 -0.169
C 1.153 1.197 -2.240

Rotational constants (GHz): 0.357, 0.273, 0.226